**Isomers of C7H8FP, computed (gas phase, 298.15 K, from a machine-learned potential, ±0.4 kcal/mol)**

isomer: relative enthalpy (kcal/mol)
F[P@H]Cc1ccccc1: 0.0
C[P@H]c1ccc(F)cc1: 19.6